Computed conformers (gas phase, atoms numbered as in the SMILES, hydrogens last, ±0.4 kJ/mol)

**CC(=O)[C@@H](C)C#C[C@](Cl)(Sc1nnon1)S(=O)(=O)Nc1nnsn1**

conformer	shape	energy above the lowest (kJ/mol)
1	C1-C2-C4-C5 85°; C7-C8-S10-C11 -50°; C8-S10-C11-N12 -112°; C7-C8-S16-O17 65°; C8-S16-N19-C20 -70°; hydrogen bond N19-H···O3 1.89 Å	0.00
2	C1-C2-C4-C5 60°; C7-C8-S10-C11 -176°; C8-S10-C11-N12 -59°; C7-C8-S16-O17 -61°; C8-S16-N19-C20 74°; hydrogen bond N19-H···O3 1.90 Å	0.05
3	C1-C2-C4-C5 -79°; C7-C8-S10-C11 -27°; C8-S10-C11-N12 86°; C7-C8-S16-O17 179°; C8-S16-N19-C20 -92°	0.14
4	C1-C2-C4-C5 -75°; C7-C8-S10-C11 -170°; C8-S10-C11-N12 93°; C7-C8-S16-O17 -174°; C8-S16-N19-C20 -80°	1.39
5	C1-C2-C4-C5 85°; C7-C8-S10-C11 -53°; C8-S10-C11-N12 63°; C7-C8-S16-O17 -163°; C8-S16-N19-C20 -68°; hydrogen bond N19-H···O3 1.91 Å	4.92

**CC(=O)[C@@H](C)C(=O)Nc1nnncc1Br**

conformer	shape	energy above the lowest (kJ/mol)
1	C1-C2-C4-C5 79°; C2-C4-C6-O7 -118°; C4-C6-N8-C9 -2°; C6-N8-C9-N10 9°	0.00
2	C1-C2-C4-C5 28°; C2-C4-C6-O7 128°; C4-C6-N8-C9 4°; C6-N8-C9-N10 -14°	9.56
3	C1-C2-C4-C5 -16°; C2-C4-C6-O7 -117°; C4-C6-N8-C9 -173°; C6-N8-C9-N10 127°; hydrogen bond N8-H···O3 2.09 Å	12.01
4	C1-C2-C4-C5 102°; C2-C4-C6-O7 157°; C4-C6-N8-C9 -169°; C6-N8-C9-N10 128°; hydrogen bond N8-H···O3 1.96 Å	12.84